**Conformers of C#Cn1cnc([C@@](C)(C[N+](=O)[O-])[C@H]2SCO[C@H]2Br)c1[Si](C)(C)C (calculated, gas phase, atoms numbered as in the SMILES, hydrogens last, machine-learned potential, ±0.1 kcal/mol)**

conformer: shape | ΔE (kcal/mol)
- 1: N5-C6-C7-C8 53°; C6-C7-C9-N10 -82°; C7-C9-N10-O11 67°; C6-C7-C13-S14 -177°; C6-C19-Si20-C21 -7° | 0.00
- 2: N5-C6-C7-C8 -153°; C6-C7-C9-N10 -81°; C7-C9-N10-O11 63°; C6-C7-C13-S14 176°; C6-C19-Si20-C21 166° | 1.91
- 3: N5-C6-C7-C8 145°; C6-C7-C9-N10 50°; C7-C9-N10-O11 81°; C6-C7-C13-S14 74°; C6-C19-Si20-C21 83° | 2.35